## Electron affinities of radicals (computed, isolated molecules, 298.15 K, machine-learned potential, ±2 kJ/mol)

radical                     anion                        electron affinity (kJ/mol)
O=C[C](Nc1ccc(F)cc1)C(=O)O  O=C[C-](Nc1ccc(F)cc1)C(=O)O  269.2
O=CC([N]c1ccc(F)cc1)C(=O)O  O=CC([N-]c1ccc(F)cc1)C(=O)O  283.3
[C]#CC1C=COC1               [C-]#CC1C=COC1               297.8